Distorted molecules: computed positions (Å) and forces (eV/Å, ±0.009); atoms in the order of the SMILES, hydrogens last

**CC(=O)[C@@H]1CN=NN1**

Energy above the relaxed shape: 0.319 eV

atom x y z Fx Fy Fz
C1 0.341 -1.946 0.506 -0.024 0.010 0.015
C2 0.432 -0.493 0.887 0.129 -0.110 -0.158
O3 1.222 -0.086 1.707 -0.069 0.035 -0.009
C4 -0.545 0.466 0.210 -0.372 0.680 0.719
C5 -0.478 0.603 -1.269 2.208 -4.369 -2.468
N6 0.431 1.692 -1.555 -0.396 0.609 0.320
N7 0.512 2.373 -0.519 0.529 0.437 0.381
N8 -0.254 1.854 0.522 0.046 0.270 0.377
H9 -0.684 -2.236 0.280 0.007 -0.005 -0.007
H10 0.742 -2.557 1.307 0.001 0.004 0.002
H11 0.939 -2.114 -0.391 -0.008 0.010 -0.010
H12 -1.553 0.193 0.527 0.002 -0.001 0.087
H13 0.009 -0.364 -1.776 -1.071 1.871 0.991
H14 -1.398 0.710 -1.785 -0.984 0.484 -0.227
H15 0.240 1.993 1.394 0.003 0.077 -0.011

**N#CC/C(CCF)=N\O**

Energy above the relaxed shape: 2.891 eV

atom x y z Fx Fy Fz
N1 -2.370 -0.683 -1.796 -0.023 -0.005 -0.003
C2 -1.785 0.048 -1.118 0.153 -0.014 -0.004
C3 -1.020 0.950 -0.260 0.767 0.404 0.217
C4 0.426 0.532 -0.118 5.084 1.831 1.072
C5 0.841 -0.896 -0.284 0.049 0.476 0.128
C6 0.150 -1.819 0.698 0.013 -0.062 0.042
F7 0.415 -1.403 1.995 -0.002 -0.024 0.012
N8 1.619 1.615 0.284 -5.977 -9.112 -2.701
O9 0.830 2.660 0.353 0.954 4.011 0.952
H10 -1.487 0.980 0.726 -0.064 0.048 0.064
H11 -1.067 1.958 -0.663 -0.071 0.093 -0.025
H12 0.595 -1.242 -1.291 0.016 -0.050 -0.045
H13 1.919 -0.953 -0.152 0.033 -0.050 -0.010
H14 0.522 -2.836 0.590 -0.003 -0.017 0.011
H15 -0.932 -1.823 0.567 0.010 0.010 -0.004
H16 1.619 3.165 0.561 -0.940 2.462 0.293

**CC#CC[C@@H](O)[C@H](O)c1ccc(C(F)(F)F)cc1**

Energy above the relaxed shape: 0.647 eV

atom x y z Fx Fy Fz
C1 3.473 2.834 1.938 -0.095 -1.501 -1.279
C2 2.995 1.640 1.127 1.174 3.056 2.503
C3 2.576 0.712 0.522 -0.461 -1.769 -1.476
C4 2.148 -0.467 -0.231 -2.616 1.741 0.453
C5 1.379 -1.404 0.663 0.979 0.222 1.800
O6 2.264 -1.838 1.754 -1.223 -0.749 -0.994
C7 0.090 -0.833 1.298 0.427 -0.025 -1.109
O8 -0.433 -1.796 2.163 0.037 -0.305 0.391
C9 -0.900 -0.534 0.194 -0.834 -1.161 0.946
C10 -1.763 -1.540 -0.230 -0.145 0.252 -1.259
C11 -2.643 -1.292 -1.317 0.693 1.064 1.207
C12 -2.743 -0.012 -1.865 2.331 -0.305 1.749
C13 -3.699 0.270 -2.913 -1.930 -0.220 -1.697
F14 -4.949 0.541 -2.399 1.135 -0.312 -0.614
F15 -3.369 1.327 -3.683 -0.184 -0.701 0.423
F16 -3.853 -0.827 -3.753 0.044 1.481 0.933
C17 -1.862 0.991 -1.348 -3.280 -0.128 -2.745
C18 -1.046 0.732 -0.346 2.811 0.192 2.275
H19 2.650 3.329 2.409 -0.515 0.175 0.270
H20 4.200 2.542 2.696 -0.059 -0.046 -0.166
H21 3.924 3.522 1.235 0.231 0.225 0.050
H22 2.946 -0.953 -0.650 2.036 -1.213 -0.926
H23 1.478 -0.156 -1.052 0.300 -0.051 0.217
H24 1.154 -2.302 0.139 -0.368 -0.741 -0.402
H25 2.666 -1.061 2.108 0.433 0.893 0.325
H26 0.344 0.080 1.837 0.028 0.209 0.017
H27 0.337 -2.152 2.631 -0.204 -0.003 -0.054
H28 -1.736 -2.530 0.202 0.068 0.097 0.082
H29 -3.283 -2.061 -1.633 -0.693 -0.853 -0.492
H30 -1.961 1.972 -1.756 0.107 0.518 -0.155
H31 -0.403 1.508 0.077 -0.226 -0.040 -0.272

**CP(C)/C=N/C(=O)CCF**

Energy above the relaxed shape: 4.028 eV

atom x y z Fx Fy Fz
C1 -1.235 -2.905 1.800 -2.499 3.906 -6.307
P2 -0.605 -1.264 2.149 -0.323 2.195 0.722
C3 -2.083 -0.154 1.981 -2.390 0.566 0.643
C4 0.230 -0.695 0.611 0.968 -9.251 2.530
N5 -0.087 0.246 -0.037 -0.883 7.311 -3.216
C6 0.627 0.575 -1.196 2.640 -3.551 -4.333
O7 0.799 -0.302 -2.111 -1.133 2.444 2.663
C8 1.414 1.878 -1.399 -6.855 1.133 5.125
C9 2.212 2.047 -2.496 -3.582 2.630 -8.430
F10 2.565 3.375 -2.678 1.104 -0.027 0.995
H11 -0.508 -3.487 1.423 2.604 -2.372 -0.750
H12 -1.741 -3.248 2.581 -2.020 -1.659 3.148
H13 -2.001 -2.779 0.773 1.726 -0.515 3.003
H14 -2.786 -0.263 1.014 2.026 0.337 1.877
H15 -2.829 -0.268 2.860 1.259 -0.338 -1.199
H16 -1.731 0.902 2.184 -0.311 -1.055 -0.890
H17 0.807 -1.642 0.167 0.057 2.169 0.604
H18 0.530 2.693 -1.382 1.850 -1.438 -0.231
H19 1.874 2.110 -0.473 0.843 0.127 1.101
H20 1.506 1.964 -3.593 1.417 -0.474 3.106
H21 2.892 1.361 -2.745 3.502 -2.139 -0.164